## Bonds broken and formed (computed, gas phase, 298.15 K, bond dissociation enthalpies in kJ/mol, from a machine-learned potential, ±3 kJ/mol)

C#CCOCOCc1ccc(Cl)cc1 + chloromethane, CCl -> CCOCOCc1ccc(Cl)cc1 + chloroacetylene, C#CCl; broken C-C in C#CCOCOCc1ccc(Cl)cc1 502.6, C-Cl in chloromethane, CCl 349.7; formed C-C in CCOCOCc1ccc(Cl)cc1 369.0, C-Cl in chloroacetylene, C#CCl 458.6; ΔH 852.3 - 827.6 = 24.7 kJ/mol

COc1ccc(CO[SiH2]c2ccc(F)cc2)cc1 + hydrogen, [H][H] -> CO[SiH2]c1ccc(F)cc1 + anisole, COc1ccccc1; broken C-C in COc1ccc(CO[SiH2]c2ccc(F)cc2)cc1 432.5, H-H in hydrogen, [H][H] 435.4; formed C-H in CO[SiH2]c1ccc(F)cc1 405.3, C-H in anisole, COc1ccccc1 475.5; ΔH 867.9 - 880.8 = -12.9 kJ/mol